Calculated conformers (isolated molecules, atoms numbered as in the SMILES, hydrogens last, ±0.1 kcal/mol)

C[C@H]1[C@@H](CNC(=O)O)CC[C@]1(C)/C=N/O:

{"conformer": "1", "shape": "C2-C3-C4-N5 177°; C3-C4-N5-C6 -105°; C4-N5-C6-O7 -3°; N5-C6-O8-H24 179°; C10-C11-C13-N14 128°", "energy_above_the_lowest_kcal_per_mol": 0.00}
{"conformer": "2", "shape": "C2-C3-C4-N5 -61°; C3-C4-N5-C6 -81°; C4-N5-C6-O7 -8°; N5-C6-O8-H24 179°; C10-C11-C13-N14 3°", "energy_above_the_lowest_kcal_per_mol": 0.23}
{"conformer": "3", "shape": "C2-C3-C4-N5 -62°; C3-C4-N5-C6 128°; C4-N5-C6-O7 -1°; N5-C6-O8-H24 180°; C10-C11-C13-N14 -127°", "energy_above_the_lowest_kcal_per_mol": 0.33}
{"conformer": "4", "shape": "C2-C3-C4-N5 -174°; C3-C4-N5-C6 81°; C4-N5-C6-O7 10°; N5-C6-O8-H24 -178°; C10-C11-C13-N14 4°", "energy_above_the_lowest_kcal_per_mol": 0.40}
{"conformer": "5", "shape": "C2-C3-C4-N5 -174°; C3-C4-N5-C6 -153°; C4-N5-C6-O7 5°; N5-C6-O8-H24 -179°; C10-C11-C13-N14 1°", "energy_above_the_lowest_kcal_per_mol": 0.59}

COC(=O)[C@H]1C[C@H](F)CCC1=O:

{"conformer": "1", "shape": "C1-O2-C3-O4 -4°; O2-C3-C5-C6 156°", "energy_above_the_lowest_kcal_per_mol": 0.00}
{"conformer": "2", "shape": "C1-O2-C3-O4 4°; O2-C3-C5-C6 -42°", "energy_above_the_lowest_kcal_per_mol": 1.14}
{"conformer": "3", "shape": "C1-O2-C3-O4 1°; O2-C3-C5-C6 -169°", "energy_above_the_lowest_kcal_per_mol": 1.76}
{"conformer": "4", "shape": "C1-O2-C3-O4 0°; O2-C3-C5-C6 86°", "energy_above_the_lowest_kcal_per_mol": 1.86}

COC(=O)[C@H]1C[C@@H](F)CCC1=O:

{"conformer": "1", "shape": "C1-O2-C3-O4 -5°; O2-C3-C5-C6 154°", "energy_above_the_lowest_kcal_per_mol": 0.00}
{"conformer": "2", "shape": "C1-O2-C3-O4 4°; O2-C3-C5-C6 -45°", "energy_above_the_lowest_kcal_per_mol": 0.75}
{"conformer": "3", "shape": "C1-O2-C3-O4 -4°; O2-C3-C5-C6 148°", "energy_above_the_lowest_kcal_per_mol": 2.73}
{"conformer": "4", "shape": "C1-O2-C3-O4 4°; O2-C3-C5-C6 -52°", "energy_above_the_lowest_kcal_per_mol": 3.23}

CN(C)C[C@H](C=O)CO:

{"conformer": "1", "shape": "C1-N2-C4-C5 75°; N2-C4-C5-C6 -180°; C4-C5-C6-O7 -4°; C4-C5-C8-O9 -69°; C5-C8-O9-H22 50°; hydrogen bond O9-H···N2 1.96 Å", "energy_above_the_lowest_kcal_per_mol": 0.00}
{"conformer": "2", "shape": "C1-N2-C4-C5 157°; N2-C4-C5-C6 81°; C4-C5-C6-O7 22°; C4-C5-C8-O9 68°; C5-C8-O9-H22 -56°; hydrogen bond O9-H···N2 1.96 Å", "energy_above_the_lowest_kcal_per_mol": 0.92}
{"conformer": "3", "shape": "C1-N2-C4-C5 72°; N2-C4-C5-C6 178°; C4-C5-C6-O7 113°; C4-C5-C8-O9 -66°; C5-C8-O9-H22 49°; hydrogen bond O9-H···N2 1.94 Å", "energy_above_the_lowest_kcal_per_mol": 1.61}
{"conformer": "4", "shape": "C1-N2-C4-C5 164°; N2-C4-C5-C6 -63°; C4-C5-C6-O7 -129°; C4-C5-C8-O9 -175°; C5-C8-O9-H22 -66°; hydrogen bond O9-H···O7 2.13 Å", "energy_above_the_lowest_kcal_per_mol": 1.73}
{"conformer": "5", "shape": "C1-N2-C4-C5 -171°; N2-C4-C5-C6 162°; C4-C5-C6-O7 102°; C4-C5-C8-O9 42°; C5-C8-O9-H22 -70°; hydrogen bond O9-H···N2 2.22 Å", "energy_above_the_lowest_kcal_per_mol": 2.17}